## Reaction energies (calculated, isolated molecules, 298.15 K, from a machine-learned potential, ±2 kJ/mol)

{"reaction": "CC1CCCCC(O)C1 -> CC1C=CCCCC1 + O (water)", "type": "loss of water", "reaction_enthalpy_kj_per_mol": 36}
{"reaction": "CC1CCCCC(O)C1 -> CC1CC=CCCC1 + O (water)", "type": "loss of water", "reaction_enthalpy_kj_per_mol": 35}
{"reaction": "CC1CCCCC(O)C1 + ClCl (chlorine) -> CC1CCC(Cl)CC(O)C1 + Cl (hydrogen chloride)", "type": "chlorination of a saturated carbon", "reaction_enthalpy_kj_per_mol": -131}
{"reaction": "CC1CCCCC(O)C1 -> CC1CCCCC(=O)C1 + [H][H] (hydrogen)", "type": "loss of hydrogen from the alcohol", "reaction_enthalpy_kj_per_mol": 51}
{"reaction": "CC1CCCCC(O)C1 + ClCl (chlorine) -> CC1(Cl)CCCCC(O)C1 + Cl (hydrogen chloride)", "type": "chlorination of a saturated carbon", "reaction_enthalpy_kj_per_mol": -139}